Isomers of C7H14O, calculated (isolated molecules, 298.15 K, from a machine-learned potential, ±0.4 kcal/mol)

isomer: enthalpy above the lowest of these (kcal/mol)
- C[C@H](CO)C1CCC1: 0.0
- OCCCC1CCC1: 1.9
- CC[C@H](CO)C1CC1: 2.5